## Calculated conformers (gas phase, atoms numbered as in the SMILES, hydrogens last, machine-learned potential, ±0.4 kJ/mol)

### C(=N/[C@@H]1CCCOC1)/[C@@H]1CSc2ncoc21

conformer: shape | energy above the lowest (kJ/mol)
- 1: C1-N2-C3-C4 -122°; N2-C1-C9-C10 74°; N2 on C3 equatorial | 0.00
- 2: C1-N2-C3-C4 -85°; N2-C1-C9-C10 91°; N2 on C3 equatorial | 5.74
- 3: C1-N2-C3-C4 -152°; N2-C1-C9-C10 -129° | 18.75
- 4: C1-N2-C3-C4 -89°; N2-C1-C9-C10 -137° | 20.71
- 5: C1-N2-C3-C4 -93°; N2-C1-C9-C10 -139° | 20.78

### C(=N\[C@@H]1CCCOC1)/[C@H]1CSc2ncoc21

- 1: C1-N2-C3-C4 115°; N2-C1-C9-C10 14°; N2 on C3 axial | 0.00
- 2: C1-N2-C3-C4 -121°; N2-C1-C9-C10 120°; N2 on C3 axial | 1.41
- 3: C1-N2-C3-C4 -130°; N2-C1-C9-C10 112°; N2 on C3 axial | 1.72
- 4: C1-N2-C3-C4 119°; N2-C1-C9-C10 124°; N2 on C3 axial | 2.93

### CC(=O)Nc1ccc(C(C)=O)o1

- 1: C1-C2-N4-C5 -179°; C2-N4-C5-C6 -1°; C7-C8-C9-C10 0° | 0.00
- 2: C1-C2-N4-C5 -178°; C2-N4-C5-C6 0°; C7-C8-C9-C10 180° | 0.07
- 3: C1-C2-N4-C5 -1°; C2-N4-C5-C6 1°; C7-C8-C9-C10 180° | 10.33
- 4: C1-C2-N4-C5 1°; C2-N4-C5-C6 0°; C7-C8-C9-C10 0° | 12.71
- 5: C1-C2-N4-C5 -2°; C2-N4-C5-C6 -178°; C7-C8-C9-C10 0° | 13.54

### CC[C@@](F)(C(F)F)[Si@](C)(CC(=O)O)c1cccc2cnnnc12

- 1: C1-C2-C3-F4 -63°; C2-C3-C5-F6 170°; C2-C3-Si8-C9 36°; C3-Si8-C10-C11 -178°; Si8-C10-C11-O12 100° | 0.00
- 2: C1-C2-C3-F4 -61°; C2-C3-C5-F6 53°; C2-C3-Si8-C9 25°; C3-Si8-C10-C11 177°; Si8-C10-C11-O12 95° | 0.56
- 3: C1-C2-C3-F4 -63°; C2-C3-C5-F6 -76°; C2-C3-Si8-C9 39°; C3-Si8-C10-C11 55°; Si8-C10-C11-O12 74° | 3.72
- 4: C1-C2-C3-F4 -64°; C2-C3-C5-F6 -79°; C2-C3-Si8-C9 46°; C3-Si8-C10-C11 115°; Si8-C10-C11-O12 -99°; hydrogen bond O13-H···N22 1.99 Å | 5.14
- 5: C1-C2-C3-F4 43°; C2-C3-C5-F6 176°; C2-C3-Si8-C9 37°; C3-Si8-C10-C11 58°; Si8-C10-C11-O12 26° | 6.25

### CC(=O)c1cccnc1N[N+](=O)[O-]

- 1: C1-C2-C4-C5 -149°; N8-C9-N10-N11 -114°; C9-N10-N11-O12 154° | 0.00
- 2: C1-C2-C4-C5 139°; N8-C9-N10-N11 122°; C9-N10-N11-O12 -152° | 0.88
- 3: C1-C2-C4-C5 7°; N8-C9-N10-N11 -49°; C9-N10-N11-O12 -172°; hydrogen bond N10-H···O3 1.84 Å | 3.04
- 4: C1-C2-C4-C5 49°; N8-C9-N10-N11 -124°; C9-N10-N11-O12 -23° | 3.39

### CNc1nnc(C(F)(F)OC)c(N)c1C#N

- 1: C1-N2-C3-N4 -4°; N5-C6-C7-F8 106°; C6-C7-O10-C11 176°; C6-C12-N13-H24 -20°; hydrogen bond N13-H···O10 2.11 Å | 0.00
- 2: C1-N2-C3-N4 -2°; N5-C6-C7-F8 -130°; C6-C7-O10-C11 -177°; C6-C12-N13-H24 -14° | 2.05
- 3: C1-N2-C3-N4 2°; N5-C6-C7-F8 -2°; C6-C7-O10-C11 62°; C6-C12-N13-H24 -179°; hydrogen bond N13-H···O10 2.23 Å | 3.31
- 4: C1-N2-C3-N4 -1°; N5-C6-C7-F8 -128°; C6-C7-O10-C11 178°; C6-C12-N13-H24 -173° | 3.67